## Calculated enthalpies of isomers (isolated molecules, 298.15 K)

### C6H7NO4 (±0.2 kcal/mol)

isomer                       enthalpy above the lowest of these (kcal/mol)
O=CCC(=O)/C=C\C[N+](=O)[O-]  0.5
O=CCC(=O)/C=C/C[N+](=O)[O-]  0.0

### C8H12F2O2S (±0.2 kcal/mol)

isomer                                 enthalpy above the lowest of these (kcal/mol)
C[C@@H]1[C@@H](C(=O)O)CCS[C@H]1C(F)F   0.4
C[C@@H]1[C@@H](C(=O)O)CCS[C@@H]1C(F)F  0.2
C[C@@H]1[C@H](C(=O)O)CCS[C@H]1C(F)F    0.1
C[C@H]1[C@@H](C(=O)O)CCS[C@H]1C(F)F    0.0

### C12H10N4O (±0.7 kcal/mol)

isomer                             enthalpy above the lowest of these (kcal/mol)
C[C@@H](c1cc2ccccc2nn1)c1cnon1     81.2
N#CCc1nnccc1COc1cccnc1             59.0
c1cc(OCc2ncc3c[nH]cc3n2)ccn1       33.5
O[C@@H](c1ccncc1)c1cnc2[nH]cnc2c1  12.5
CC(=O)Nc1cc(-c2ccc(C#N)cc2)[nH]n1  11.6
N#CCNc1ncc2ccccc2c1C(N)=O          0.0

### C12H16O3 (±0.7 kcal/mol)

isomer                         enthalpy above the lowest of these (kcal/mol)
c1ccc(CCOCOC[C@@H]2CO2)cc1     56.8
Cc1ccc(COCOC[C@@H]2CO2)cc1     54.6
CC(C)COC(=O)[C@@H](O)c1ccccc1  0.4
CC(C)[C@@H](O)C(=O)OCc1ccccc1  0.1
CC[C@@H](O)C(=O)OCCc1ccccc1    0.0

### C13H10F4N2O4S (±0.3 kcal/mol)

isomer                                              enthalpy above the lowest of these (kcal/mol)
CS(=O)(=O)c1oc(F)c(/C=C\C=N/c2ccc[nH]2)c1OC(F)(F)F  6.0
CS(=O)(=O)c1oc(F)c(/C=C/C=N\c2ccc[nH]2)c1OC(F)(F)F  3.4
CS(=O)(=O)c1oc(F)c(/C=C\C=N\c2ccc[nH]2)c1OC(F)(F)F  2.5
CS(=O)(=O)c1oc(F)c(/C=C/C=N/c2ccc[nH]2)c1OC(F)(F)F  0.0

### C4H3NO3 (±0.18 kcal/mol)

isomer                  enthalpy above the lowest of these (kcal/mol)
O=C=C/C=C/[N+](=O)[O-]  0.0
O=C=C/C=C\[N+](=O)[O-]  0.0

### C14H17NO (±0.3 kcal/mol)

isomer                                enthalpy above the lowest of these (kcal/mol)
CC(=O)[C@@H]1C=CCC[C@@H]1c1ccc(N)cc1  0.7
CC(=O)[C@@H]1C=CCC[C@H]1c1ccc(N)cc1   0.0

### C12H20 (±0.2 kcal/mol)

isomer                            enthalpy above the lowest of these (kcal/mol)
C=C[C@@H]1CC[C@H]2CCCC[C@H]2C1    2.8
C=C[C@@H]1CC[C@@H]2CCCC[C@@H]2C1  2.8
C=C[C@@H]1CC[C@@H]2CCCC[C@H]2C1   1.8
C=C[C@@H]1CC[C@H]2CCCC[C@@H]2C1   0.0